**Reaction enthalpies from bond strengths, calculated (isolated molecules, 298.15 K, bond dissociation enthalpies in kJ/mol, ±2 kJ/mol)**

CS(=O)(=O)C1C(=O)OCC1F + hydrogen chloride, Cl → CS(=O)(=O)C1C(=O)OC(Cl)C1F + hydrogen, [H][H]: ΔH 77.4 kJ/mol
  broken: C-H in CS(=O)(=O)C1C(=O)OCC1F 414.6, Cl-H in hydrogen chloride, Cl 431.1
  formed: C-Cl in CS(=O)(=O)C1C(=O)OC(Cl)C1F 332.9, H-H in hydrogen, [H][H] 435.4

CS(=O)(=O)CS(=O)(=O)NCS + ammonia, N → CS(=O)(=O)CS(N)(=O)=O + NCS: ΔH 16.7 kJ/mol
  broken: S-N in CS(=O)(=O)CS(=O)(=O)NCS 333.8, N-H in ammonia, N 448.6
  formed: S-N in CS(=O)(=O)CS(N)(=O)=O 344.5, N-H in NCS 421.2

CON1CC(N)CC1=O + hydrogen sulfide, S → NC1CC(=O)N(S)C1 + methanol, CO: ΔH -104.1 kJ/mol
  broken: N-O in CON1CC(N)CC1=O 249.1, S-H in hydrogen sulfide, S 380.5
  formed: N-S in NC1CC(=O)N(S)C1 295.6, O-H in methanol, CO 438.1

C1CC2NCNCC2N1 + chlorine, ClCl → hydrogen chloride, Cl + ClC12CCNC1CNCN2: ΔH -165.0 kJ/mol
  broken: H-C in C1CC2NCNCC2N1 380.3, Cl-Cl in chlorine, ClCl 242.0
  formed: H-Cl in hydrogen chloride, Cl 431.1, C-Cl in ClC12CCNC1CNCN2 356.2